Isomers, computed (isolated molecules, 298.15 K)

C6H12N2O3S (±0.5 kcal/mol):

isomer: ΔH relative to the lowest isomer listed (kcal/mol)
CSCNC(=O)[C@@H](N)OC(C)=O: 0.0
CS[C@@H](N)C(=O)OCNC(C)=O: 5.5
CSCOC(=O)[C@@H](N)NC(C)=O: 5.7
COC(=O)[C@@H](N)C(=O)NCSC: 7.4
C=C[C@@H](N)C(=O)NCS(C)(=O)=O: 28.9

C13H21N5O3 (±0.3 kcal/mol):

CCO[C@@]1(CCc2ccnnn2)N[C@@H](CC(N)=O)[C@@H]1CO: 0.0
CCO[C@@]1(CCc2ccnnn2)N[C@@H](CC(N)=O)[C@H]1CO: 0.2
CCO[C@@]1(CCc2ccnnn2)N[C@H](CC(N)=O)[C@H]1CO: 0.4
CCO[C@@]1(CCc2ccnnn2)N[C@H](CC(N)=O)[C@@H]1CO: 0.9

C9H4F6N4O3 (±0.3 kcal/mol):

O/N=C/c1nc(OC(F)(F)F)c(OC(F)(F)F)c2nc[nH]c12: 0.0
O/N=C\c1nc(OC(F)(F)F)c(OC(F)(F)F)c2nc[nH]c12: 3.5

C11H13NO3 (±0.2 kcal/mol):

COCC(=O)O/N=C/Cc1ccccc1: 0.0
COCC(=O)O/N=C\Cc1ccccc1: 0.5

C8H12O3S (±0.2 kcal/mol):

C=C[C@@H](S/C=C\COC)C(=O)O: 0.0
C=C[C@@H](S/C=C/COC)C(=O)O: 0.2

C6H8O4S (±0.2 kcal/mol):

C[S@@](=O)/C=C/C(=O)OCC=O: 0.0
C[S@@](=O)/C=C\C(=O)OCC=O: 1.9